Computed geometry (gas phase, Å, at the energy minimum)

**COc1ccccc1/C=C/[C@H]1CCC[C@]1(C(F)(F)F)S(N)(=O)=O, C15H18F3NO3S**

Rotational constants (GHz): 0.466, 0.134, 0.123

41
C15H18F3NO3S
C -3.290 -3.691 -1.476
O -2.446 -2.595 -1.186
C -2.070 -1.805 -2.231
C -2.499 -2.007 -3.539
C -2.071 -1.148 -4.548
C -1.215 -0.096 -4.257
C -0.788 0.096 -2.948
C -1.210 -0.737 -1.913
C -0.774 -0.550 -0.524
C -0.302 0.597 -0.025
C 0.135 0.780 1.396
C -0.044 -0.394 2.357
C 0.741 0.057 3.582
C 2.038 0.602 2.983
C 1.633 1.211 1.615
C 2.572 0.682 0.530
F 3.859 0.864 0.853
F 2.391 1.244 -0.664
F 2.398 -0.637 0.386
S 1.625 3.015 1.704
N 3.193 3.433 1.889
O 1.136 3.509 0.459
O 0.976 3.341 2.935
H -3.455 -4.198 -0.531
H -2.818 -4.378 -2.180
H -4.246 -3.357 -1.881
H -3.162 -2.822 -3.783
H -2.408 -1.314 -5.561
H -0.870 0.562 -5.041
H -0.097 0.897 -2.723
H -0.863 -1.416 0.117
H -0.251 1.485 -0.644
H -0.456 1.605 1.808
H -1.096 -0.587 2.557
H 0.398 -1.300 1.938
H 0.928 -0.743 4.296
H 0.205 0.856 4.094
H 2.539 1.331 3.615
H 2.737 -0.214 2.806
H 3.606 3.795 1.043
H 3.323 4.024 2.696

**COc1ccccc1/C=C\[C@H]1CCC[C@]1(C(F)(F)F)S(N)(=O)=O, C15H18F3NO3S**

Rotational constants (GHz): 0.401, 0.186, 0.175

41
C15H18F3NO3S
C -3.050 1.633 2.938
O -1.822 1.058 2.524
C -0.937 1.872 1.889
C -1.186 3.205 1.579
C -0.223 3.944 0.895
C 0.979 3.364 0.523
C 1.220 2.030 0.838
C 0.274 1.261 1.513
C 0.509 -0.150 1.871
C 0.882 -1.129 1.038
C 1.119 -0.989 -0.434
C 2.539 -1.352 -0.887
C 2.401 -1.433 -2.401
C 1.105 -2.218 -2.593
C 0.199 -1.818 -1.395
C -0.387 -3.080 -0.771
F -1.323 -2.819 0.155
F -0.936 -3.889 -1.669
F 0.580 -3.786 -0.159
S -1.123 -0.737 -2.020
N -1.844 -0.040 -0.743
O -0.447 0.308 -2.718
O -2.090 -1.561 -2.661
H -3.622 1.995 2.082
H -3.598 0.838 3.431
H -2.883 2.452 3.639
H -2.119 3.672 1.856
H -0.425 4.978 0.655
H 1.725 3.939 -0.005
H 2.164 1.573 0.573
H 0.325 -0.410 2.907
H 1.030 -2.115 1.461
H 0.964 0.051 -0.722
H 3.261 -0.609 -0.551
H 2.828 -2.319 -0.470
H 3.246 -1.916 -2.888
H 2.291 -0.431 -2.815
H 0.618 -2.030 -3.546
H 1.305 -3.287 -2.533
H -1.267 0.644 -0.271
H -2.284 -0.696 -0.113

**C=C(S)/C=C/P(C)C, C6H11PS**

Rotational constants (GHz): 2.753, 0.611, 0.574

19
C6H11PS
C -1.654 1.870 -2.629
C -0.737 1.069 -2.065
S 0.619 0.364 -2.948
C -0.815 0.731 -0.646
C 0.043 -0.050 0.027
P -0.162 -0.381 1.798
C -0.004 -2.213 1.767
C 1.541 0.027 2.359
H -2.458 2.267 -2.025
H -1.624 2.141 -3.674
H 0.312 0.919 -4.124
H -1.656 1.170 -0.118
H 0.890 -0.496 -0.492
H -0.896 -2.649 1.320
H 0.077 -2.580 2.790
H 0.873 -2.536 1.205
H 1.655 -0.274 3.401
H 1.698 1.102 2.296
H 2.299 -0.480 1.760

**COC(=O)c1cncc(C(N)=O)c1, C8H8N2O3**

Rotational constants (GHz): 1.868, 0.432, 0.353

21
C8H8N2O3
C -1.896 -3.135 -1.858
O -1.003 -2.524 -0.919
C -0.948 -1.190 -0.999
O -1.589 -0.538 -1.787
C -0.013 -0.598 -0.008
C 0.700 -1.361 0.912
N 1.548 -0.835 1.800
C 1.704 0.488 1.787
C 1.029 1.344 0.913
C 1.306 2.811 1.016
N 0.412 3.633 0.400
O 2.285 3.232 1.599
C 0.156 0.782 -0.005
H -1.843 -4.198 -1.658
H -1.577 -2.917 -2.874
H -2.906 -2.763 -1.712
H 0.587 -2.436 0.930
H 2.397 0.911 2.501
H -0.502 3.309 0.148
H 0.535 4.618 0.554
H -0.383 1.367 -0.738

**N#CCCC(=O)OC(=O)CO, C6H7NO4**

Rotational constants (GHz): 2.110, 0.804, 0.660

18
C6H7NO4
N -0.170 -2.674 1.057
C 0.127 -1.727 1.649
C 0.509 -0.481 2.316
C 0.955 0.559 1.291
C -0.158 0.867 0.330
O -1.308 0.568 0.487
O 0.279 1.573 -0.747
C -0.401 1.352 -1.942
O -0.622 2.257 -2.679
C -0.707 -0.107 -2.248
O 0.154 -0.972 -1.551
H 1.315 -0.690 3.017
H -0.351 -0.120 2.877
H 1.248 1.482 1.792
H 1.811 0.211 0.716
H -1.757 -0.276 -2.011
H -0.572 -0.216 -3.323
H -0.350 -1.606 -1.032